## Conformers (computed, isolated molecules, atoms numbered as in the SMILES, hydrogens last, ±0.004 eV)

### N#CCCC(=O)/C=C\O

| conformer | shape | energy above the lowest (eV) |
| --- | --- | --- |
| 1 | C2-C3-C4-C5 -180°; C3-C4-C5-O6 0°; C4-C5-C7-C8 -180°; C7-C8-O9-H16 0°; hydrogen bond O9-H···O6 1.70 Å | 0.000 |
| 2 | C2-C3-C4-C5 -70°; C3-C4-C5-O6 -16°; C4-C5-C7-C8 179°; C7-C8-O9-H16 0°; hydrogen bond O9-H···O6 1.70 Å | 0.031 |
| 3 | C2-C3-C4-C5 -60°; C3-C4-C5-O6 125°; C4-C5-C7-C8 179°; C7-C8-O9-H16 0°; hydrogen bond O9-H···O6 1.68 Å | 0.127 |

### NC(=O)C[C@@H](F)c1ccccc1

| conformer | shape | energy above the lowest (eV) |
| --- | --- | --- |
| 1 | H13-N1-C2-O3 170°; N1-C2-C4-C5 128°; C2-C4-C5-F6 173°; C4-C5-C7-C8 93° | 0.000 |
| 2 | H13-N1-C2-O3 -173°; N1-C2-C4-C5 -51°; C2-C4-C5-F6 69°; C4-C5-C7-C8 93° | 0.015 |
| 3 | H13-N1-C2-O3 8°; N1-C2-C4-C5 56°; C2-C4-C5-F6 -72°; C4-C5-C7-C8 -119° | 0.040 |

### C[Si](C)(C)[C@@H](COC(F)(F)F)c1cnn(/C(=N/O)[N+](=O)[O-])n1

| conformer | shape | energy above the lowest (eV) |
| --- | --- | --- |
| 1 | C1-Si2-C5-C6 71°; Si2-C5-C6-O7 -172°; C5-C6-O7-C8 -173°; C6-O7-C8-F9 -59°; Si2-C5-C12-C13 108° | 0.000 |
| 2 | C1-Si2-C5-C6 -53°; Si2-C5-C6-O7 -171°; C5-C6-O7-C8 -175°; C6-O7-C8-F9 -179°; Si2-C5-C12-C13 103° | 0.016 |
| 3 | C1-Si2-C5-C6 -72°; Si2-C5-C6-O7 -178°; C5-C6-O7-C8 -166°; C6-O7-C8-F9 63°; Si2-C5-C12-C13 -101° | 0.019 |
| 4 | C1-Si2-C5-C6 69°; Si2-C5-C6-O7 -174°; C5-C6-O7-C8 101°; C6-O7-C8-F9 64°; Si2-C5-C12-C13 105° | 0.026 |
| 5 | C1-Si2-C5-C6 48°; Si2-C5-C6-O7 -177°; C5-C6-O7-C8 -166°; C6-O7-C8-F9 -176°; Si2-C5-C12-C13 -102° | 0.040 |

### C[Si](C)(C)[C@@H](COC(F)(F)F)c1cnn(/C(=N\O)[N+](=O)[O-])n1

| conformer | shape | energy above the lowest (eV) |
| --- | --- | --- |
| 1 | C1-Si2-C5-C6 -170°; Si2-C5-C6-O7 -172°; C5-C6-O7-C8 -173°; C6-O7-C8-F9 62°; Si2-C5-C12-C13 110°; hydrogen bond O18-H···N14 1.84 Å | 0.000 |
| 2 | C1-Si2-C5-C6 -171°; Si2-C5-C6-O7 -171°; C5-C6-O7-C8 -172°; C6-O7-C8-F9 62°; Si2-C5-C12-C13 101° | 0.008 |
| 3 | C1-Si2-C5-C6 -178°; Si2-C5-C6-O7 -175°; C5-C6-O7-C8 -159°; C6-O7-C8-F9 -56°; Si2-C5-C12-C13 88°; hydrogen bond O18-H···N22 1.88 Å | 0.018 |
| 4 | C1-Si2-C5-C6 -41°; Si2-C5-C6-O7 -57°; C5-C6-O7-C8 174°; C6-O7-C8-F9 59°; Si2-C5-C12-C13 97°; hydrogen bond O18-H···N14 1.84 Å | 0.031 |
| 5 | C1-Si2-C5-C6 -174°; Si2-C5-C6-O7 -171°; C5-C6-O7-C8 -172°; C6-O7-C8-F9 -178°; Si2-C5-C12-C13 102° | 0.041 |

### O=C(Cc1ccncc1)[C@@H](O)c1ccc(Cl)cc1

| conformer | shape | energy above the lowest (eV) |
| --- | --- | --- |
| 1 | O1-C2-C3-C4 -85°; C2-C3-C4-C5 -122°; O1-C2-C10-O11 4°; C2-C10-O11-H26 -7°; C2-C10-C12-C13 106°; hydrogen bond O11-H···O1 1.98 Å | 0.000 |
| 2 | O1-C2-C3-C4 118°; C2-C3-C4-C5 -57°; O1-C2-C10-O11 0°; C2-C10-O11-H26 -4°; C2-C10-C12-C13 106°; hydrogen bond O11-H···O1 1.97 Å | 0.053 |
| 3 | O1-C2-C3-C4 126°; C2-C3-C4-C5 121°; O1-C2-C10-O11 0°; C2-C10-O11-H26 -3°; C2-C10-C12-C13 -68°; hydrogen bond O11-H···O1 1.97 Å | 0.056 |
| 4 | O1-C2-C3-C4 20°; C2-C3-C4-C5 105°; O1-C2-C10-O11 0°; C2-C10-O11-H26 -4°; C2-C10-C12-C13 -75°; hydrogen bond O11-H···O1 1.97 Å | 0.096 |

### Cc1ccc(/C=N/[C@@]2(CCO)CCCCO[C@@H]2[P@@](C)CCN)cc1

| conformer | shape | energy above the lowest (eV) |
| --- | --- | --- |
| 1 | C4-C5-C6-N7 -170°; C6-N7-C8-C9 4°; N7-C8-C9-C10 -82°; C8-C9-C10-O11 69°; C9-C10-O11-H35 -87° | 0.000 |
| 2 | C4-C5-C6-N7 11°; C6-N7-C8-C9 -18°; N7-C8-C9-C10 -59°; C8-C9-C10-O11 -98°; C9-C10-O11-H35 82° | 0.067 |
| 3 | C4-C5-C6-N7 -175°; C6-N7-C8-C9 -5°; N7-C8-C9-C10 176°; C8-C9-C10-O11 -178°; C9-C10-O11-H35 -66° | 0.179 |
| 4 | C4-C5-C6-N7 3°; C6-N7-C8-C9 179°; N7-C8-C9-C10 65°; C8-C9-C10-O11 85°; C9-C10-O11-H35 -180° | 0.189 |
| 5 | C4-C5-C6-N7 178°; C6-N7-C8-C9 114°; N7-C8-C9-C10 -62°; C8-C9-C10-O11 -69°; C9-C10-O11-H35 -45° | 0.263 |